Calculated vibrations (isolated molecules, harmonic):

**c1nnc(OCC[C@H]2C[C@H]3COc4onnc4[C@@H]3C2)o1, C12H14N4O4**

Vibrational wavenumbers, cm⁻¹: 20, 28, 47, 55, 91, 112, 135, 144, 196, 259, 282, 292, 308, 331, 366, 392, 400, 425, 455, 491, 537, 541, 587, 633, 645, 662, 714, 726, 739, 742, 779, 820, 832, 870, 904, 925, 944, 957, 965, 970, 988, 1003, 1012, 1028, 1034, 1053, 1084, 1095, 1132, 1141, 1153, 1154, 1181, 1211, 1241, 1247, 1256, 1269, 1280, 1299, 1301, 1311, 1331, 1334, 1348, 1364, 1379, 1391, 1397, 1413, 1417, 1431, 1434, 1477, 1493, 1504, 1507, 1512, 1522, 1571, 1643, 1661, 2988, 3009, 3022, 3024, 3051, 3052, 3062, 3078, 3088, 3110, 3127, 3144, 3147, 3303
Zero-point energy: 707 kJ/mol
Entropy at 298.15 K (vibrations below 60 cm^-1 counted as 60): 539.3 J/(mol K)
Rotational constants (GHz): 0.860, 0.148, 0.138

**c1nnc(OCC[C@H]2C[C@@H]3COc4onnc4[C@H]3C2)o1, C12H14N4O4**

Vibrational wavenumbers, cm⁻¹: 16, 30, 46, 63, 88, 126, 150, 166, 207, 242, 259, 281, 309, 331, 350, 389, 414, 426, 434, 477, 544, 576, 593, 637, 646, 663, 708, 728, 739, 746, 788, 811, 832, 856, 901, 932, 950, 957, 971, 982, 993, 1010, 1023, 1029, 1047, 1068, 1082, 1104, 1128, 1131, 1142, 1157, 1196, 1219, 1247, 1250, 1257, 1270, 1280, 1296, 1306, 1324, 1330, 1335, 1349, 1351, 1379, 1388, 1393, 1412, 1416, 1432, 1440, 1493, 1493, 1504, 1506, 1511, 1522, 1570, 1644, 1656, 2991, 3014, 3030, 3042, 3044, 3047, 3052, 3079, 3090, 3101, 3116, 3144, 3145, 3303
Zero-point energy: 707 kJ/mol
Entropy at 298.15 K (vibrations below 60 cm^-1 counted as 60): 537.8 J/(mol K)
Rotational constants (GHz): 0.785, 0.145, 0.134

**c1nnc(OCC[C@H]2C[C@@H]3COc4onnc4[C@@H]3C2)o1, C12H14N4O4**

Vibrational wavenumbers, cm⁻¹: 18, 21, 48, 52, 70, 114, 138, 180, 199, 231, 257, 287, 301, 343, 360, 382, 397, 439, 449, 542, 546, 602, 641, 646, 662, 682, 711, 724, 745, 767, 778, 799, 831, 843, 880, 921, 942, 952, 960, 974, 981, 982, 1021, 1031, 1038, 1065, 1081, 1096, 1122, 1131, 1142, 1151, 1160, 1234, 1239, 1253, 1258, 1272, 1280, 1291, 1302, 1310, 1325, 1342, 1350, 1355, 1366, 1377, 1392, 1401, 1412, 1435, 1440, 1486, 1493, 1496, 1502, 1509, 1518, 1570, 1658, 1665, 3025, 3036, 3040, 3049, 3052, 3060, 3070, 3081, 3090, 3099, 3106, 3140, 3145, 3303
Zero-point energy: 707 kJ/mol
Entropy at 298.15 K (vibrations below 60 cm^-1 counted as 60): 539.6 J/(mol K)
Rotational constants (GHz): 0.934, 0.140, 0.133